Calculated electron affinities of radicals (isolated molecules, 298.15 K, ±0.5 kcal/mol):

| radical | anion | electron affinity (kcal/mol) |
| --- | --- | --- |
| Oc1ccc([S])[nH]1 | Oc1ccc([S-])[nH]1 | 39.7 |
| [O]c1ccc(S)[nH]1 | [O-]c1ccc(S)[nH]1 | 40.9 |
| OC1=CC=C(S)[N]1 | Oc1ccc(S)[n-]1 | 44.3 |
| [S]c1ccc(Cl)[nH]1 | [S-]c1ccc(Cl)[nH]1 | 49.0 |
| [S]c1ccc(S)[nH]1 | [S-]c1ccc(S)[nH]1 | 50.7 |
| SC1=CC=C(S)[N]1 | Sc1ccc(S)[n-]1 | 51.4 |
| SC1=CC=C(Cl)[N]1 | Sc1ccc(Cl)[n-]1 | 56.3 |
| C=C(C)C1=N[N]C=C1 | C=C(C)c1cc[n-]n1 | 65.0 |
| C#CCC1=N[N]C=C1 | C#CCc1cc[n-]n1 | 68.6 |
| C#CCC1=CC=N[N]1 | C#CCc1ccn[n-]1 | 68.6 |
| [C]#CCc1cc[nH]n1 | [C-]#CCc1cc[nH]n1 | 68.7 |
| [C]#Cc1cc(F)[nH]n1 | [C-]#Cc1cc(F)[nH]n1 | 74.7 |
| C#CC1=N[N]C(F)=C1 | C#Cc1cc(F)[n-]n1 | 76.5 |
| C#CC1=CC(F)=N[N]1 | C#Cc1cc(F)n[n-]1 | 76.5 |
| [C]#CCc1ccn[nH]1 | [C-]#CCc1ccn[nH]1 | 80.7 |
| [C]#Cc1cc(F)n[nH]1 | [C-]#Cc1cc(F)n[nH]1 | 83.8 |